Calculated electron affinities of radicals (isolated molecules, 298.15 K, ±0.6 kcal/mol)

| radical | anion | electron affinity (kcal/mol) |
| --- | --- | --- |
| [NH]C(=O)c1cccc(OCF)c1 | [NH-]C(=O)c1cccc(OCF)c1 | 72.9 |
| [NH]C(=O)c1cccc(OCS)c1 | [NH-]C(=O)c1cccc(OCS)c1 | 74.4 |
| NC(=O)c1cccc(OC[S])c1 | NC(=O)c1cccc(OC[S-])c1 | 66.4 |
| [NH]C(=O)c1cccc(OCc2ccccc2)c1 | [NH-]C(=O)c1cccc(OCc2ccccc2)c1 | 71.3 |
| [NH]CCOc1cccc(-c2ccccc2)c1 | [NH-]CCOc1cccc(-c2ccccc2)c1 | 25.6 |
| [NH]CCOc1cccc(Br)c1 | [NH-]CCOc1cccc(Br)c1 | 27.9 |
| [NH]CCOc1cccc(C(=O)O)c1 | [NH-]CCOc1cccc(C(=O)O)c1 | 30.0 |
| NCCOc1cccc(C([O])=O)c1 | NCCOc1cccc(C(=O)[O-])c1 | 84.9 |
| [NH]CCOc1cccc(C(F)(F)F)c1 | [NH-]CCOc1cccc(C(F)(F)F)c1 | 28.9 |
| [NH]CCOc1cccc(C(N)=O)c1 | [NH-]CCOc1cccc(C(N)=O)c1 | 29.0 |
| [NH]C(=O)c1cccc(OCCN)c1 | [NH-]C(=O)c1cccc(OCCN)c1 | 70.1 |